Tautomers, calculated (isolated molecules, 298.15 K, ±0.5 kcal/mol)

{"tautomer_a": "CS(=O)(=O)C1=C(O)NC1", "tautomer_b": "CS(=O)(=O)C1CNC1=O", "delta_h_a_to_b_kcal_per_mol": -24.9, "delta_g_a_to_b_kcal_per_mol": -25.0}
{"tautomer_a": "CS(=O)(=O)C1CN=C1O", "tautomer_b": "CS(=O)(=O)C1CNC1=O", "delta_h_a_to_b_kcal_per_mol": -17.1, "delta_g_a_to_b_kcal_per_mol": -17.0}
{"tautomer_a": "CS(=O)(=O)C1NC(O)=C1c1ccccc1", "tautomer_b": "CS(=O)(=O)C1NC(=O)C1c1ccccc1", "delta_h_a_to_b_kcal_per_mol": -24.0, "delta_g_a_to_b_kcal_per_mol": -24.1}
{"tautomer_a": "CS(=O)(=O)C1N=C(O)C1c1ccccc1", "tautomer_b": "CS(=O)(=O)C1NC(=O)C1c1ccccc1", "delta_h_a_to_b_kcal_per_mol": -13.5, "delta_g_a_to_b_kcal_per_mol": -13.6}
{"tautomer_a": "CS(=O)C1=C(O)NC1CCl", "tautomer_b": "CS(=O)C1C(=O)NC1CCl", "delta_h_a_to_b_kcal_per_mol": -25.2, "delta_g_a_to_b_kcal_per_mol": -25.7}
{"tautomer_a": "CS(=O)C1C(O)=NC1CCl", "tautomer_b": "CS(=O)C1C(=O)NC1CCl", "delta_h_a_to_b_kcal_per_mol": -15.1, "delta_g_a_to_b_kcal_per_mol": -15.8}